Geometry (computed, gas phase, Å, at the energy minimum):

**Nc1ccc(-c2ccc([N+](=O)[O-])o2)cc1, C10H8N2O3**

23
Nc1ccc(-c2ccc([N+](=O)[O-])o2)cc1 C10H8N2O3
O -1.414 1.500 0.210
C 1.610 -0.585 -0.012
C -0.286 3.389 0.654
C 0.269 -0.191 0.002
H -1.755 -0.874 -0.216
C -0.364 -2.480 -0.449
C -0.087 1.195 0.243
H -0.101 4.426 0.867
H -1.137 -3.219 -0.616
H 0.640 -4.768 -1.108
O -2.864 4.593 0.712
H 3.004 -2.191 -0.242
C -1.501 2.819 0.460
C 0.977 -2.872 -0.462
O -3.759 2.653 0.276
C 1.961 -1.903 -0.239
H 2.255 -4.366 -0.977
H 2.390 0.146 0.155
H 1.712 2.384 0.600
N 1.324 -4.206 -0.631
C -0.713 -1.160 -0.221
N -2.806 3.389 0.482
C 0.643 2.324 0.512

Rotational constants (GHz): 2.006, 0.272, 0.239

**Nc1ccc(-c2ccc([SiH3])o2)cc1, C10H11NOSi**

24
Nc1ccc(-c2ccc([SiH3])o2)cc1 C10H11NOSi
H -0.577 -0.400 1.760
O 1.638 -0.173 0.740
C -2.540 -0.203 0.938
H 4.003 -1.731 2.443
H 1.585 0.418 -2.472
H -5.090 0.173 0.767
H -3.032 -0.406 1.881
C 3.139 0.107 -0.882
N -4.702 -0.006 -0.144
C -1.271 0.299 -1.472
H -5.168 0.533 -0.854
C 2.984 -0.137 0.452
H -3.235 0.489 -2.300
C 0.956 0.049 -0.415
H 4.080 0.188 -1.398
C -0.497 0.049 -0.336
Si 4.198 -0.409 1.819
C -2.654 0.299 -1.407
C -1.156 -0.203 0.870
C -3.309 0.051 -0.198
H 5.538 -0.334 1.210
C 1.835 0.228 -1.444
H -0.789 0.497 -2.419
H 4.064 0.625 2.862

Rotational constants (GHz): 2.279, 0.307, 0.271

**O=C(O)Cc1ccc(C(F)F)o1, C7H6F2O3**

18
O=C(O)Cc1ccc(C(F)F)o1 C7H6F2O3
C 1.770 1.137 -0.057
O -2.109 -3.137 0.647
C 0.117 2.640 -1.387
O -0.808 -2.368 -1.011
C 1.530 -0.048 0.711
C -0.675 -1.352 1.184
C 0.560 1.512 -0.532
H -0.471 2.322 -2.248
H -0.128 -1.931 1.926
F -0.644 3.515 -0.676
O -0.412 0.656 -0.127
H 2.253 -0.640 1.243
F 1.207 3.312 -1.825
H 2.704 1.638 -0.234
C 0.199 -0.293 0.634
C -1.176 -2.312 0.129
H -1.539 -0.923 1.692
H -2.377 -3.728 -0.068

Rotational constants (GHz): 2.160, 0.442, 0.415

**O=C(O)Cc1ccc(F)o1, C6H5FO3**

15
O=C(O)Cc1ccc(F)o1 C6H5FO3
C 0.604 0.587 -2.189
H 1.273 -1.482 3.407
C -1.002 1.095 -0.779
C -0.367 1.503 -2.005
F 1.499 0.437 -3.134
C -0.359 -0.014 -0.349
H -0.534 -1.941 0.553
C -0.499 -0.888 0.834
O 0.552 -1.663 2.792
O 0.647 -0.343 -1.228
C 0.612 -0.705 1.844
H -0.595 2.337 -2.639
O 1.436 0.165 1.840
H -1.441 -0.667 1.338
H -1.825 1.578 -0.285

Rotational constants (GHz): 3.234, 0.740, 0.678

**O=C(O)c1ccc(-c2ccc([N+](=O)[O-])cc2)o1, C11H7NO5**

24
O=C(O)c1ccc(-c2ccc([N+](=O)[O-])cc2)o1 C11H7NO5
O -1.683 0.626 -0.163
O -4.454 2.843 -0.025
O 4.555 -3.025 -0.048
H 2.208 1.001 0.827
H -0.858 -1.570 -0.719
C 2.832 -0.968 0.291
C -0.335 2.184 0.698
C -0.414 0.902 0.226
H -1.976 3.714 0.864
C -3.835 1.675 -0.292
H -5.376 2.721 -0.285
O 3.007 -4.334 -0.816
N 3.400 -3.265 -0.373
O -4.388 0.716 -0.762
C 0.562 -0.166 0.072
C -1.642 2.730 0.592
C 1.897 0.043 0.434
C -2.419 1.742 0.064
C 2.415 -2.189 -0.219
C 0.172 -1.408 -0.439
H 0.821 -3.393 -0.977
H 3.865 -0.828 0.564
C 1.100 -2.427 -0.587
H 0.545 2.675 1.073

Rotational constants (GHz): 1.659, 0.182, 0.164

**O=C(O)c1ccc(Br)o1, C5H3BrO3**

12
O=C(O)c1ccc(Br)o1 C5H3BrO3
C -0.095 0.335 -0.064
H -1.008 3.022 1.297
O -0.693 2.450 -0.889
O 0.067 -0.420 1.063
Br 0.770 -2.909 1.940
H 0.856 -2.547 -1.297
C 0.193 -0.395 -1.175
C 0.561 -1.692 -0.718
C -0.530 1.725 0.059
H 0.144 -0.034 -2.186
O -0.726 2.099 1.333
C 0.462 -1.634 0.637

Rotational constants (GHz): 3.472, 0.528, 0.458